# Isomers, calculated (gas phase, 298.15 K, ±0.2 kcal/mol)

## C8H14OS

isomer                    relative enthalpy (kcal/mol)
C1C[C@@H]2CCSC[C@@H]2CO1  2.6
C1C[C@@H]2CCSC[C@H]2CO1   0.0

## C12H13NO3

isomer                                relative enthalpy (kcal/mol)
CO[C@@H]1C(=O)NC(=O)[C@@H]1Cc1ccccc1  1.2
CO[C@@H]1C(=O)NC(=O)[C@H]1Cc1ccccc1   0.0

## C7H9NO2

isomer                  relative enthalpy (kcal/mol)
C=C[C@@H](CC#N)O/C=C/O  4.4
C=C[C@@H](CC#N)O/C=C\O  0.0

## C4H5ClO

isomer             relative enthalpy (kcal/mol)
Cl/C=C/[C@@H]1CO1  0.4
Cl/C=C\[C@@H]1CO1  0.0